Effects of one substituent (computed, gas phase, 298.15 K, from a machine-learned potential, ±0.5 kcal/mol)

Bond dissociation enthalpy

substituent  molecule           product                    bond dissociation enthalpy (kcal/mol)
aminomethyl  NCCC(Cl)CN         NCC[C](Cl)CN + [H]         95.6
chloro       NCCC(Cl)Cl         NCC[C](Cl)Cl + [H]         95.8
benzyl       NCCC(Cl)Cc1ccccc1  NCC[C](Cl)Cc1ccccc1 + [H]  96.2
methyl       CC(Cl)CCN          C[C](Cl)CCN + [H]          96.3
2-oxopropyl  CC(=O)CC(Cl)CCN    CC(=O)C[C](Cl)CCN + [H]    96.8
H            NCCCCl             NCC[CH]Cl + [H]            97.6

Deprotonation enthalpy

substituent     molecule                      product                           deprotonation enthalpy (kcal/mol)
methylsulfonyl  CS(=O)(=O)CC(N)C[N+](=O)[O-]  CS(=O)(=O)CC(N)[CH-][N+](=O)[O-]  339.1
carboxy         NC(CC(=O)O)C[N+](=O)[O-]      NC([CH-][N+](=O)[O-])CC(=O)O      340.6
cyano           N#CCC(N)C[N+](=O)[O-]         N#CCC(N)[CH-][N+](=O)[O-]         341.2
carbamoyl       NC(=O)CC(N)C[N+](=O)[O-]      NC(=O)CC(N)[CH-][N+](=O)[O-]      342.5
hydroxymethyl   NC(CCO)C[N+](=O)[O-]          NC([CH-][N+](=O)[O-])CCO          342.8
hydroxy         NC(CO)C[N+](=O)[O-]           NC([CH-][N+](=O)[O-])CO           345.0
bromo           NC(CBr)C[N+](=O)[O-]          NC([CH-][N+](=O)[O-])CBr          345.4
formyl          NC(CC=O)C[N+](=O)[O-]         NC([CH-][N+](=O)[O-])CC=O         347.4
mercapto        NC(CS)C[N+](=O)[O-]           NC([CH-][N+](=O)[O-])CS           347.6
fluoro          NC(CF)C[N+](=O)[O-]           NC([CH-][N+](=O)[O-])CF           347.8
phenyl          NC(Cc1ccccc1)C[N+](=O)[O-]    NC([CH-][N+](=O)[O-])Cc1ccccc1    348.0
ethynyl         C#CCC(N)C[N+](=O)[O-]         C#CCC(N)[CH-][N+](=O)[O-]         348.6
acetyl          CC(=O)CC(N)C[N+](=O)[O-]      CC(=O)CC(N)[CH-][N+](=O)[O-]      349.7
tert-butyl      CC(C)(C)CC(N)C[N+](=O)[O-]    CC(C)(C)CC(N)[CH-][N+](=O)[O-]    349.9
benzyl          NC(CCc1ccccc1)C[N+](=O)[O-]   NC([CH-][N+](=O)[O-])CCc1ccccc1   351.0
cyclopropyl     NC(CC1CC1)C[N+](=O)[O-]       NC([CH-][N+](=O)[O-])CC1CC1       351.2
vinyl           C=CCC(N)C[N+](=O)[O-]         C=CCC(N)[CH-][N+](=O)[O-]         351.4
methyl          CCC(N)C[N+](=O)[O-]           CCC(N)[CH-][N+](=O)[O-]           351.4
H               CC(N)C[N+](=O)[O-]            CC(N)[CH-][N+](=O)[O-]            352.0
methoxy         COCC(N)C[N+](=O)[O-]          COCC(N)[CH-][N+](=O)[O-]          352.2

Proton affinity

substituent     molecule                 product                      proton affinity (kcal/mol)
hydroxy         NC(CCO)C(=O)NCO          NC(CCO)C(=[OH+])NCO          222.2
phenoxy         NC(CCO)C(=O)NCOc1ccccc1  NC(CCO)C(=[OH+])NCOc1ccccc1  222.4
mercapto        NC(CCO)C(=O)NCS          NC(CCO)C(=[OH+])NCS          224.1
dihydroxyboryl  NC(CCO)C(=O)NCB(O)O      NC(CCO)C(=[OH+])NCB(O)O      226.3
phenyl          NC(CCO)C(=O)NCc1ccccc1   NC(CCO)C(=[OH+])NCc1ccccc1   227.6
H               CNC(=O)C(N)CCO           CNC(=[OH+])C(N)CCO           228.7